# Conformers (computed, gas phase, atoms numbered as in the SMILES, hydrogens last, from a machine-learned potential, ±0.4 kJ/mol)

## CC(C)[C@@H](O)[C@@H](O)CC(N)=O

{"conformer": "1", "shape": "C1-C2-C4-O5 62°; C2-C4-O5-H20 -180°; C2-C4-C6-O7 178°; C4-C6-O7-H22 102°; C4-C6-C8-C9 -70°; hydrogen bond O7-H···O11 1.85 Å", "energy_above_the_lowest_kj_per_mol": 0.0}
{"conformer": "2", "shape": "C1-C2-C4-O5 -64°; C2-C4-O5-H20 -58°; C2-C4-C6-O7 52°; C4-C6-O7-H22 173°; C4-C6-C8-C9 177°; hydrogen bond O7-H···O11 1.93 Å", "energy_above_the_lowest_kj_per_mol": 0.1}
{"conformer": "3", "shape": "C1-C2-C4-O5 68°; C2-C4-O5-H20 -158°; C2-C4-C6-O7 72°; C4-C6-O7-H22 -57°; C4-C6-C8-C9 -48°; hydrogen bond O5-H···O11 2.01 Å", "energy_above_the_lowest_kj_per_mol": 0.7}
{"conformer": "4", "shape": "C1-C2-C4-O5 -173°; C2-C4-O5-H20 -71°; C2-C4-C6-O7 180°; C4-C6-O7-H22 44°; C4-C6-C8-C9 171°; hydrogen bond O7-H···O5 2.11 Å; hydrogen bond N10-H···O7 2.01 Å", "energy_above_the_lowest_kj_per_mol": 4.5}

## CCc1ccc(CO)c(C)c1C[N+](=O)[O-]

{"conformer": "1", "shape": "C1-C2-C3-C4 90°; C5-C6-C7-O8 113°; C6-C7-O8-H25 -49°; C9-C11-C12-N13 96°; C11-C12-N13-O14 121°", "energy_above_the_lowest_kj_per_mol": 0.0}
{"conformer": "2", "shape": "C1-C2-C3-C4 92°; C5-C6-C7-O8 -113°; C6-C7-O8-H25 53°; C9-C11-C12-N13 89°; C11-C12-N13-O14 -97°", "energy_above_the_lowest_kj_per_mol": 0.6}
{"conformer": "3", "shape": "C1-C2-C3-C4 94°; C5-C6-C7-O8 -108°; C6-C7-O8-H25 53°; C9-C11-C12-N13 83°; C11-C12-N13-O14 79°", "energy_above_the_lowest_kj_per_mol": 1.3}
{"conformer": "4", "shape": "C1-C2-C3-C4 94°; C5-C6-C7-O8 0°; C6-C7-O8-H25 178°; C9-C11-C12-N13 81°; C11-C12-N13-O14 -109°", "energy_above_the_lowest_kj_per_mol": 4.7}
{"conformer": "5", "shape": "C1-C2-C3-C4 89°; C5-C6-C7-O8 -4°; C6-C7-O8-H25 178°; C9-C11-C12-N13 95°; C11-C12-N13-O14 110°", "energy_above_the_lowest_kj_per_mol": 4.9}

## OCc1ccc([C@@H](O)[C@@H]2C[C@@H]3CCSC[C@]3(F)C2)c(F)c1

{"conformer": "1", "shape": "H22-O1-C2-C3 60°; O1-C2-C3-C4 38°; C5-C6-C7-O8 -31°; C6-C7-O8-H28 178°; C6-C7-C9-C10 64°; C10 on C11 axial; F17 on C16 axial; C18 on C16 equatorial", "energy_above_the_lowest_kj_per_mol": 0.0}
{"conformer": "2", "shape": "H22-O1-C2-C3 -60°; O1-C2-C3-C4 137°; C5-C6-C7-O8 -22°; C6-C7-O8-H28 -66°; C6-C7-C9-C10 -63°", "energy_above_the_lowest_kj_per_mol": 1.2}
{"conformer": "3", "shape": "H22-O1-C2-C3 -179°; O1-C2-C3-C4 -171°; C5-C6-C7-O8 -37°; C6-C7-O8-H28 -58°; C6-C7-C9-C10 178°", "energy_above_the_lowest_kj_per_mol": 2.8}
{"conformer": "4", "shape": "H22-O1-C2-C3 62°; O1-C2-C3-C4 37°; C5-C6-C7-O8 127°; C6-C7-O8-H28 61°; C6-C7-C9-C10 177°", "energy_above_the_lowest_kj_per_mol": 4.5}
{"conformer": "5", "shape": "H22-O1-C2-C3 179°; O1-C2-C3-C4 175°; C5-C6-C7-O8 -32°; C6-C7-O8-H28 178°; C6-C7-C9-C10 61°", "energy_above_the_lowest_kj_per_mol": 8.1}

## OCc1ccc([C@@H](O)[C@@H]2C[C@H]3CCSC[C@]3(F)C2)c(F)c1

{"conformer": "1", "shape": "H22-O1-C2-C3 -59°; O1-C2-C3-C4 -37°; C5-C6-C7-O8 -17°; C6-C7-O8-H28 -66°; C6-C7-C9-C10 -67°", "energy_above_the_lowest_kj_per_mol": 0.0}
{"conformer": "2", "shape": "H22-O1-C2-C3 -175°; O1-C2-C3-C4 21°; C5-C6-C7-O8 146°; C6-C7-O8-H28 -45°; C6-C7-C9-C10 56°; C10 on C11 equatorial; F17 on C16 axial; C18 on C16 equatorial", "energy_above_the_lowest_kj_per_mol": 0.5}
{"conformer": "3", "shape": "H22-O1-C2-C3 -62°; O1-C2-C3-C4 147°; C5-C6-C7-O8 -43°; C6-C7-O8-H28 -60°; C6-C7-C9-C10 176°", "energy_above_the_lowest_kj_per_mol": 1.3}
{"conformer": "4", "shape": "H22-O1-C2-C3 -58°; O1-C2-C3-C4 -38°; C5-C6-C7-O8 -42°; C6-C7-O8-H28 -60°; C6-C7-C9-C10 177°", "energy_above_the_lowest_kj_per_mol": 1.5}
{"conformer": "5", "shape": "H22-O1-C2-C3 -177°; O1-C2-C3-C4 -170°; C5-C6-C7-O8 -19°; C6-C7-O8-H28 -65°; C6-C7-C9-C10 -68°", "energy_above_the_lowest_kj_per_mol": 2.2}

## OCc1ccc([C@@H](O)[C@H]2C[C@@H]3CCSC[C@@]3(F)C2)c(F)c1

{"conformer": "1", "shape": "H22-O1-C2-C3 60°; O1-C2-C3-C4 -142°; C5-C6-C7-O8 -19°; C6-C7-O8-H28 -65°; C6-C7-C9-C10 179°; C10 on C11 equatorial; F17 on C16 axial; C18 on C16 equatorial", "energy_above_the_lowest_kj_per_mol": 0.0}
{"conformer": "2", "shape": "H22-O1-C2-C3 59°; O1-C2-C3-C4 38°; C5-C6-C7-O8 -18°; C6-C7-O8-H28 -65°; C6-C7-C9-C10 179°; C10 on C11 equatorial; F17 on C16 axial; C18 on C16 equatorial", "energy_above_the_lowest_kj_per_mol": 1.0}
{"conformer": "3", "shape": "H22-O1-C2-C3 -58°; O1-C2-C3-C4 138°; C5-C6-C7-O8 -16°; C6-C7-O8-H28 -170°; C6-C7-C9-C10 -179°; C10 on C11 equatorial; F17 on C16 axial; C18 on C16 equatorial", "energy_above_the_lowest_kj_per_mol": 4.1}
{"conformer": "4", "shape": "H22-O1-C2-C3 57°; O1-C2-C3-C4 45°; C5-C6-C7-O8 -43°; C6-C7-O8-H28 -59°; C6-C7-C9-C10 64°; C10 on C11 equatorial; F17 on C16 axial; C18 on C16 equatorial", "energy_above_the_lowest_kj_per_mol": 4.3}
{"conformer": "5", "shape": "H22-O1-C2-C3 174°; O1-C2-C3-C4 170°; C5-C6-C7-O8 -33°; C6-C7-O8-H28 -59°; C6-C7-C9-C10 -56°; C10 on C11 equatorial; F17 on C16 axial; C18 on C16 equatorial", "energy_above_the_lowest_kj_per_mol": 6.6}

## C=Cc1cc(C#N)no1

{"conformer": "1", "shape": "C1-C2-C3-C4 -180°", "energy_above_the_lowest_kj_per_mol": 0.0}
{"conformer": "2", "shape": "C1-C2-C3-C4 0°", "energy_above_the_lowest_kj_per_mol": 3.1}